Isomers, computed (isolated molecules, 298.15 K, from a machine-learned potential, ±0.2 kcal/mol)

C10H17ClSi:

isomer,relative enthalpy (kcal/mol)
C[Si](C)(C)[C@H]1C=C[C@@H](CCl)C=C1,0.0
C[Si](C)(C)[C@H]1C=C[C@H](CCl)C=C1,0.3

C10H20N2OS:

isomer,relative enthalpy (kcal/mol)
CCO[C@@H]1CN[C@@H]2C[C@@H](C)[C@@H](N)S[C@H]21,0.0
CCO[C@@H]1CN[C@@H]2C[C@H](C)[C@H](N)S[C@H]21,0.1
CCO[C@@H]1CN[C@@H]2C[C@@H](C)[C@H](N)S[C@H]21,0.2
CCO[C@@H]1CN[C@@H]2C[C@H](C)[C@H](N)S[C@@H]21,0.7

C15H22ClNO2:

isomer,relative enthalpy (kcal/mol)
CCO[C@@]1(C(C)C)CCC[C@H]1C(=O)n1ccc(Cl)c1,0.0
CCO[C@@]1(C(C)C)CCC[C@@H]1C(=O)n1ccc(Cl)c1,1.2

C13H25N5O4:

isomer,relative enthalpy (kcal/mol)
CO[C@@]1(N)N[C@@H]2CCOC[C@@H]([N+](=O)[O-])C[C@H]2[C@]2(NN)CC[C@@H]21,0.0
CO[C@@]1(N)N[C@@H]2CCOC[C@@H]([N+](=O)[O-])C[C@H]2[C@@]2(NN)CC[C@H]21,5.3
CO[C@@]1(N)N[C@@H]2CCOC[C@@H]([N+](=O)[O-])C[C@@H]2[C@@]2(NN)CC[C@H]21,5.7
CO[C@@]1(N)N[C@@H]2CCOC[C@@H]([N+](=O)[O-])C[C@@H]2[C@]2(NN)CC[C@H]21,13.7

C6H11F3OSi:

isomer,relative enthalpy (kcal/mol)
FC(F)(F)O[C@@H]1CC[C@@H]([SiH3])C1,0.0
FC(F)(F)O[C@@H]1CC[C@H]([SiH3])C1,0.2

C8H11N5OS:

isomer,relative enthalpy (kcal/mol)
O=C(N[C@@H]1N[C@H]2CC[C@H]2S1)n1nccn1,0.0
O=C(N[C@@H]1N[C@@H]2CC[C@@H]2S1)n1nccn1,1.1
O=C(N[C@@H]1N[C@@H]2CC[C@H]2S1)n1nccn1,20.4
O=C(N[C@@H]1N[C@H]2CC[C@@H]2S1)n1nccn1,20.5